Calculated isomers (isolated molecules, 298.15 K)

**C11H14O3 (±0.01 eV)**

{"isomer": "OCCCO/C=C\\Oc1ccccc1", "relative_enthalpy_ev": 0.000}
{"isomer": "OCCCO/C=C/Oc1ccccc1", "relative_enthalpy_ev": 0.057}

**C17H18O (±0.012 eV)**

{"isomer": "c1ccc(O[C@@H]2CC[C@H](c3ccccc3)C2)cc1", "relative_enthalpy_ev": 0.000}
{"isomer": "c1ccc(O[C@@H]2CC[C@@H](c3ccccc3)C2)cc1", "relative_enthalpy_ev": 0.038}

**C11H9Br2F2N5O3S (±0.015 eV)**

{"isomer": "CSc1cc(Br)c(Br)c(/C(=N/O)NO)c1Oc1nn[nH]c1C(F)F", "relative_enthalpy_ev": 0.000}
{"isomer": "CSc1cc(Br)c(Br)c(/C(=N\\O)NO)c1Oc1nn[nH]c1C(F)F", "relative_enthalpy_ev": 0.110}

**CH7FOSi2 (±0.011 eV)**

{"isomer": "F[SiH2]OC[SiH3]", "relative_enthalpy_ev": 0.000}
{"isomer": "FCO[SiH2][SiH3]", "relative_enthalpy_ev": 2.014}

**C8H15NO3Si (±0.01 eV)**

{"isomer": "C[Si](C)(C)COC(=O)/C=C/C(N)=O", "relative_enthalpy_ev": 0.000}
{"isomer": "C[Si](C)(C)COC(=O)/C=C\\C(N)=O", "relative_enthalpy_ev": 0.068}

**C6H13NO2 (±0.008 eV)**

{"isomer": "CCO[C@@H]1CC[C@H](O)N1", "relative_enthalpy_ev": 0.000}
{"isomer": "CCO[C@@H]1CC[C@@H](O)N1", "relative_enthalpy_ev": 0.051}

**C11H21BO4 (±0.011 eV)**

{"isomer": "CCO[C@@]12CC[C@H](B(O)O)C[C@H]1CCCO2", "relative_enthalpy_ev": 0.000}
{"isomer": "CCO[C@@]12CC[C@@H](B(O)O)C[C@H]1CCCO2", "relative_enthalpy_ev": 0.013}
{"isomer": "CCO[C@@]12CC[C@H](B(O)O)C[C@@H]1CCCO2", "relative_enthalpy_ev": 0.036}
{"isomer": "CCO[C@@]12CC[C@@H](B(O)O)C[C@@H]1CCCO2", "relative_enthalpy_ev": 0.276}

**C7H6OS2 (±0.02 eV)**

{"isomer": "O=CCC(=S)c1cccs1", "relative_enthalpy_ev": 0.000}
{"isomer": "O=CC(=S)Cc1cccs1", "relative_enthalpy_ev": 0.253}
{"isomer": "C#Cc1ccc([S@@](C)=O)s1", "relative_enthalpy_ev": 1.936}